**Calculated reaction thermochemistry (gas phase, 298.15 K, from a machine-learned potential, ±0.7 kcal/mol)**

reaction: type; heat of reaction (kcal/mol)
NC(=O)c1nc(S)co1 + O -> N + O=C(O)c1nc(S)co1: hydrolysis of the C(=O)-N bond; 5.4
NC(=O)c1nc(S)co1 + ClCl -> NC(=O)c1nc(S)c(Cl)o1 + Cl: chlorination of the aromatic ring; -25.1
NC(=O)c1nc(S)co1 + O[N+](=O)[O-] -> NC(=O)c1nc(S)c([N+](=O)[O-])o1 + O: nitration of the aromatic ring with nitric acid; -23.2
NC(=O)c1nc([N+](=O)[O-])co1 + C -> Cc1nc([N+](=O)[O-])co1 + NC=O: exchange of groups with methane; 2.9
NC(=O)c1nc([N+](=O)[O-])co1 + O[N+](=O)[O-] -> NC(=O)c1nc([N+](=O)[O-])c([N+](=O)[O-])o1 + O: nitration of the aromatic ring with nitric acid; -11.6
NC(=O)c1nc([N+](=O)[O-])co1 + 3 [H][H] -> NC(=O)c1nc(N)co1 + 2 O: reduction of the nitro group with hydrogen; -115.9
NC(=O)c1nc([N+](=O)[O-])co1 + ClCl -> NC(=O)c1nc([N+](=O)[O-])c(Cl)o1 + Cl: chlorination of the aromatic ring; -22.7